Reaction thermochemistry, calculated (isolated molecules, 298.15 K, from a machine-learned potential, ±0.7 kcal/mol)

reaction,type,reaction enthalpy (kcal/mol)
NCC(CCCl)OC(F)(F)F + O (water) → NCC(CCO)OC(F)(F)F + Cl (hydrogen chloride),exchange of chlorine for hydroxyl,5.1